## Calculated reaction energies (isolated molecules, 298.15 K, ±0.02 eV)

{"reaction": "O=C1CCCC1B(O)O + O (water) = OB(O)C1CCCC1(O)O", "type": "hydration of the carbonyl group", "heat_of_reaction_ev": 0.008}
{"reaction": "O=C1CCCC1CCl + O (water) = OC1(O)CCCC1CCl", "type": "hydration of the carbonyl group", "heat_of_reaction_ev": -0.207}
{"reaction": "O=C1CCCC1CF + ClCl (chlorine) = O=C1CCCC1(Cl)CF + Cl (hydrogen chloride)", "type": "chlorination of a saturated carbon", "heat_of_reaction_ev": -1.279}
{"reaction": "O=C1CCCC1Cl + O (water) = O=C1CCCC1O + Cl (hydrogen chloride)", "type": "exchange of chlorine for hydroxyl", "heat_of_reaction_ev": 0.097}
{"reaction": "O=C1CCCC1F + [H][H] (hydrogen) = OC1CCCC1F", "type": "hydrogenation of the C=O bond", "heat_of_reaction_ev": -0.779}
{"reaction": "O=C1CCCC1S + CN (methylamine) = CN=C1CCCC1S + O (water)", "type": "imine formation with methylamine", "heat_of_reaction_ev": -0.070}
{"reaction": "O=C1CCCC1[SiH3] + ClCl (chlorine) = O=C1C([SiH3])CCC1Cl + Cl (hydrogen chloride)", "type": "chlorination of a saturated carbon", "heat_of_reaction_ev": -1.200}